Enthalpies of isomers (calculated, isolated molecules, 298.15 K, ±0.4 kcal/mol)

**C9H15Cl**

isomer	enthalpy above the lowest of these (kcal/mol)
CC#C[C@H](Cl)CCC(C)C	44.2
CC#C[C@H](Cl)CC(C)(C)C	43.7
C=CCC[C@H](Cl)C1CCC1	38.3
C=C(C)CC[C@H](Cl)C1CC1	37.6
Cl[C@H]1CC[C@@H]2CCC[C@H]2C1	0.0

**C14H22O2S**

isomer	enthalpy above the lowest of these (kcal/mol)
C=C[C@H]1C[C@H](CO)[C@H]2C[C@@H](C)CCS[C@]12C=O	4.7
C=C[C@H]1C[C@H](CO)[C@@H]2C[C@H](C)CCS[C@]12C=O	2.4
C=C[C@H]1C[C@H](CO)[C@H]2C[C@H](C)CCS[C@@]12C=O	1.7
C=C[C@H]1C[C@H](CO)[C@H]2C[C@@H](C)CCS[C@@]12C=O	0.0